**Computed electron affinities of radicals (isolated molecules, 298.15 K, ±0.5 kcal/mol)**

radical	anion	electron affinity (kcal/mol)
[O]CC1CC=CCC1	[O-]CC1CC=CCC1	44.9
[O]CC1CCC=CC1F	[O-]CC1CCC=CC1F	48.3
[O]CCC1CC=CCC1	[O-]CCC1CC=CCC1	44.8
[C]#CN1C=CNC=C1	[C-]#CN1C=CNC=C1	43.2
C#CN1C=C[N]C=C1	C#CN1C=C[N-]C=C1	21.4